## Bond lengths and angles, calculated (gas phase, atoms numbered as in the SMILES, hydrogens last)

### C=C(C)CC

bond: length (Å)
C1=C2: 1.334
C2-C3: 1.500
C2-C4: 1.504
C4-C5: 1.519

angle: value (degrees)
C1-C2-C3: 121.7
C1-C2-C4: 123.5
C3-C2-C4: 114.8
C2-C4-C5: 116.0

### CC(C)Nc1c(C(F)(F)F)oc(Cl)c1OC(F)(F)F

bond: length (Å)
C1-C2: 1.522
C2-C3: 1.517
C2-N4: 1.470
N4-C5: 1.378
C5:C6: 1.367
C6-C7: 1.478
C7-F8: 1.342
C7-F9: 1.336
C7-F10: 1.336
C6:O11: 1.375
O11:C12: 1.338
C12-Cl13: 1.683
C12:C14: 1.357
C14-O15: 1.376
O15-C16: 1.360
C16-F17: 1.329
C16-F18: 1.327
C16-F19: 1.317
C14:C5: 1.442

angle: value (degrees)
C1-C2-C3: 111.8
C1-C2-N4: 112.4
C3-C2-N4: 107.4
C2-N4-C5: 119.3
N4-C5-C6: 129.6
N4-C5-C14: 126.5
C6-C5-C14: 103.7
C5-C6-C7: 133.2
C5-C6-O11: 111.7
C7-C6-O11: 115.1
C6-C7-F8: 109.7
C6-C7-F9: 112.7
C6-C7-F10: 112.5
F8-C7-F9: 107.6

### NC(=O)/C=N/C(=O)CCC(=O)O

bond: length (Å)
N1-C2: 1.349
C2=O3: 1.216
C2-C4: 1.503
C4=N5: 1.269
N5-C6: 1.410
C6=O7: 1.205
C6-C8: 1.512
C8-C9: 1.516
C9-C10: 1.503
C10=O11: 1.205
C10-O12: 1.342

angle: value (degrees)
N1-C2-O3: 125.2
N1-C2-C4: 114.7
O3-C2-C4: 120.1
C2-C4-N5: 120.5
C4-N5-C6: 118.4
N5-C6-O7: 122.2
N5-C6-C8: 114.1
O7-C6-C8: 123.5
C6-C8-C9: 110.3
C8-C9-C10: 110.4
C9-C10-O11: 124.8
C9-C10-O12: 112.2
O11-C10-O12: 123.0

### CO[C@@H](CN(C)C)N=O

bond: length (Å)
C1-O2: 1.419
O2-C3: 1.381
C3-C4: 1.519
C4-N5: 1.452
N5-C6: 1.455
N5-C7: 1.453
C3-N8: 1.513
N8=O9: 1.203

angle: value (degrees)
C1-O2-C3: 113.9
O2-C3-C4: 110.8
O2-C3-N8: 114.1
C4-C3-N8: 105.9
C3-C4-N5: 113.1
C4-N5-C6: 112.2
C4-N5-C7: 109.5
C6-N5-C7: 109.7
C3-N8-O9: 113.7

### O=C(O)C/C=C/c1cccc(CCO)c1

bond: length (Å)
O1=C2: 1.202
C2-O3: 1.349
C2-C4: 1.507
C4-C5: 1.494
C5=C6: 1.336
C6-C7: 1.468
C7:C8: 1.398
C8:C9: 1.389
C9:C10: 1.390
C10:C11: 1.397
C11-C12: 1.504
C12-C13: 1.526
C13-O14: 1.416
C11:C15: 1.392
C15:C7: 1.398

angle: value (degrees)
O1-C2-O3: 122.8
O1-C2-C4: 125.9
O3-C2-C4: 111.3
C2-C4-C5: 112.5
C4-C5-C6: 122.8
C5-C6-C7: 126.4
C6-C7-C8: 118.8
C6-C7-C15: 122.8
C8-C7-C15: 118.5
C7-C8-C9: 120.7
C8-C9-C10: 120.1
C9-C10-C11: 120.3
C10-C11-C12: 120.7
C10-C11-C15: 118.9